Vibrations, computed (isolated molecules, harmonic):

N#CCC(=O)CCC(=O)[SiH3], C6H9NO2Si

Harmonic vibrations (cm^-1): 16, 28, 51, 58, 97, 124, 179, 229, 314, 336, 357, 366, 421, 457, 502, 608, 621, 682, 712, 758, 857, 909, 945, 954, 957, 970, 983, 1017, 1068, 1151, 1205, 1211, 1251, 1299, 1369, 1400, 1441, 1454, 1464, 1695, 1787, 2256, 2263, 2298, 2299, 3041, 3060, 3063, 3085, 3115, 3140
Zero-point energy: 358.4 kJ/mol
Entropy at 298.15 K (vibrations below 60 cm^-1 counted as 60): 461.6 J/(mol K)
Rotational constants (GHz): 2.728, 0.505, 0.493

N#Cc1ccc(C(=O)CCC(=O)C(F)(F)F)cc1, C12H8F3NO2

Harmonic vibrations (cm^-1): 15, 25, 28, 44, 75, 99, 102, 158, 193, 204, 218, 254, 307, 329, 368, 392, 406, 427, 467, 497, 530, 546, 563, 574, 587, 603, 651, 700, 727, 740, 784, 803, 849, 867, 952, 968, 984, 1005, 1011, 1030, 1040, 1089, 1128, 1183, 1197, 1205, 1219, 1231, 1258, 1276, 1318, 1335, 1337, 1393, 1423, 1436, 1451, 1459, 1543, 1610, 1657, 1748, 1817, 2282, 3053, 3061, 3100, 3116, 3203, 3206, 3217, 3220
Zero-point energy: 471.9 kJ/mol
Entropy at 298.15 K (vibrations below 60 cm^-1 counted as 60): 542.4 J/(mol K)
Rotational constants (GHz): 1.560, 0.142, 0.139